**Isomers, computed (gas phase, 298.15 K, ±0.03 eV)**

C12H14N3O4PS

isomer: relative enthalpy (eV)
CCOC[P@@](CO)c1cc(C#CS(N)(=O)=O)ncc1C#N: 2.431
C[P@@](CS(C)(=O)=O)c1cccc(C(=O)Nc2ncon2)c1: 0.000

C9H12O3

CC(=O)O/C=C\[C@@H]1C[C@@H]1C(C)=O: 0.328
CC(=O)[C@@H]1C[C@@H]1/C=C/CC(=O)O: 0.000